Computed forces (±0.009 eV/Å), one bond to hydrogen stretched or pressed. Atoms in the order of the SMILES, hydrogens last

molecule,bond,relaxed length (Å),length (Å),"force on H, away from its neighbour (eV/Å)",energy above the relaxed shape (eV)
Clc1ccc([C@H]2C=CC2)cc1,C10–H19,1.08,1.41,-4.75,1.04
CN(/C=C\c1ccc(C#N)cc1)CCO,C1–H18,1.09,1.31,-3.88,0.52
C=C(C)/C(CC)=N/C,C1–H10,1.08,1.40,-4.85,1.06